Computed conformers (isolated molecules, atoms numbered as in the SMILES, hydrogens last, ±0.1 kcal/mol):

O=C(Oc1ncns1)c1cc(C(F)(F)F)c2nsnc2c1:

conformer,shape,ΔE (kcal/mol)
1,O1-C2-O3-C4 0°; C2-O3-C4-N5 180°; O1-C2-C9-C10 0°; C10-C11-C12-F13 -119°,0.00
2,O1-C2-O3-C4 0°; C2-O3-C4-N5 -180°; O1-C2-C9-C10 180°; C10-C11-C12-F13 -120°,0.36

O=C(Oc1nn(C(F)F)nc1O)[C@H]1CC[C@H]2CCCC[C@H]2S1:

conformer,shape,ΔE (kcal/mol)
1,O1-C2-O3-C4 1°; C2-O3-C4-N5 148°; N5-N6-C7-F8 -59°; N10-C11-O12-H24 -152°; O1-C2-C13-C14 -10°; hydrogen bond O12-H···O1 1.83 Å,0.00
2,O1-C2-O3-C4 1°; C2-O3-C4-N5 150°; N5-N6-C7-F8 -118°; N10-C11-O12-H24 -154°; O1-C2-C13-C14 -11°; hydrogen bond O12-H···O1 1.82 Å,1.31
3,O1-C2-O3-C4 -2°; C2-O3-C4-N5 -149°; N5-N6-C7-F8 119°; N10-C11-O12-H24 154°; O1-C2-C13-C14 153°; hydrogen bond O12-H···O1 1.82 Å,1.52
4,O1-C2-O3-C4 -3°; C2-O3-C4-N5 -149°; N5-N6-C7-F8 56°; N10-C11-O12-H24 153°; O1-C2-C13-C14 146°; hydrogen bond O12-H···O1 1.82 Å,1.80
5,O1-C2-O3-C4 -5°; C2-O3-C4-N5 118°; N5-N6-C7-F8 -126°; N10-C11-O12-H24 -1°; O1-C2-C13-C14 -6°,3.23

O=C(Oc1nn[nH]n1)[C@]12C[C@H]([N+](=O)[O-])[C@H](O)C[C@@H]1CCCO2:

conformer,shape,ΔE (kcal/mol)
1,O1-C2-O3-C4 5°; C2-O3-C4-N5 79°; O1-C2-C9-C10 134°; C10-C11-N12-O13 -106°; C11-C15-O16-H28 -71°; C2 on C9 axial; O22 on C9 equatorial; N12 on C11 axial; O16 on C15 equatorial; C19 on C18 equatorial; C2 on C9 axial; C10 on C9 equatorial; C17 on C18 equatorial; hydrogen bond O16-H···O13 2.16 Å,0.00
2,O1-C2-O3-C4 2°; C2-O3-C4-N5 -104°; O1-C2-C9-C10 104°; C10-C11-N12-O13 41°; C11-C15-O16-H28 -61°; C2 on C9 axial; O22 on C9 equatorial; N12 on C11 axial; O16 on C15 equatorial; C19 on C18 equatorial; C2 on C9 axial; C10 on C9 equatorial; C17 on C18 equatorial; hydrogen bond O16-H···O14 1.99 Å,0.24
3,O1-C2-O3-C4 -5°; C2-O3-C4-N5 -90°; O1-C2-C9-C10 -89°; C10-C11-N12-O13 -142°; C11-C15-O16-H28 -61°; C2 on C9 axial; O22 on C9 equatorial; N12 on C11 axial; O16 on C15 equatorial; C19 on C18 equatorial; C2 on C9 axial; C10 on C9 equatorial; C17 on C18 equatorial; hydrogen bond O16-H···O13 1.99 Å,1.54
4,O1-C2-O3-C4 1°; C2-O3-C4-N5 -108°; O1-C2-C9-C10 128°; C10-C11-N12-O13 -39°; C11-C15-O16-H28 40°; C2 on C9 axial; O22 on C9 equatorial; N12 on C11 axial; O16 on C15 equatorial; C19 on C18 equatorial; C2 on C9 axial; C10 on C9 equatorial; C17 on C18 equatorial,2.39